## Isomers (computed, isolated molecules, 298.15 K, ±0.4 kcal/mol)

### C10H11N5O2S2

isomer: ΔH relative to the lowest isomer listed (kcal/mol)
- CS(=O)(=O)c1cc(/C=C/c2cc(NN)cnn2)ns1: 0.0
- CS(=O)(=O)c1cc(/C=C\c2cc(NN)cnn2)ns1: 0.3

### C8H10O2

- COc1cccc(CO)c1: 0.0
- CC(=O)CC1C=COC=C1: 13.1
- C=C(C)[C@@H]1C=C(C(=O)O)C1: 16.3
- C#CCC[C@@H](C=C)C(=O)O: 26.0
- C#CCCC(=O)CC(C)=O: 27.2
- Cc1ccc(COO)cc1: 46.4
- C#CC/C=C/[C@@H](C=O)CO: 50.3
- O=C/C(=C/[C@@H]1CO1)C1CC1: 52.8

### C9H12O2

- OCC(CO)c1ccccc1: 0.0
- CC(=O)O[C@H]1C=C[C@H](C)C=C1: 4.2
- C=C/C=C(\CC=C)C(=O)OC: 26.1
- CC(=O)C=C=CCCC(C)=O: 26.4
- C=C/C=C(\C=C)C(=O)CCO: 33.2
- C=CCCC=C=CC(=O)OC: 41.3

### C12H22BrF2N5O3

- NC[C@@H]1C[C@@](NN)(N(CO)C(=O)N[C@@]2(F)CC[C@H](F)[C@H]2O)[C@H]1Br: 0.0
- NC[C@@H]1C[C@@](NN)(N(CO)C(=O)N[C@@]2(F)CC[C@@H](F)[C@H]2O)[C@@H]1Br: 0.2
- NC[C@@H]1C[C@@](NN)(N(CO)C(=O)N[C@@]2(F)CC[C@H](F)[C@H]2O)[C@@H]1Br: 3.4
- NC[C@@H]1C[C@@](NN)(N(CO)C(=O)N[C@@]2(F)CC[C@H](F)[C@@H]2O)[C@H]1Br: 7.8